Enthalpies of isomers, computed (gas phase, 298.15 K):

C13H22 (±0.2 kcal/mol):

| isomer | ΔH relative to the lowest isomer listed (kcal/mol) |
| --- | --- |
| C1CC[C@@H](CC2CC2)[C@H]2CC[C@@H]2C1 | 2.1 |
| C1CC[C@@H](CC2CC2)[C@@H]2CC[C@@H]2C1 | 0.0 |
| C1CC[C@@H](CC2CC2)[C@@H]2CC[C@H]2C1 | 0.9 |
| C1CC[C@@H](CC2CC2)[C@H]2CC[C@H]2C1 | 3.0 |

C16H16N2OS (±0.9 kcal/mol):

| isomer | ΔH relative to the lowest isomer listed (kcal/mol) |
| --- | --- |
| C(=C\Sc1ccccc1)/OCc1nccc2c1CCN2 | 35.9 |
| CN(C(=O)c1ccc2c(c1)CCS2)c1cccc(N)c1 | 0.0 |
| OCCn1cccc1SCc1ccnc2ccccc12 | 18.5 |

C9H17N (±0.2 kcal/mol):

| isomer | ΔH relative to the lowest isomer listed (kcal/mol) |
| --- | --- |
| C1CC[C@@H]2CNC[C@@H]2CC1 | 0.0 |
| C1CC[C@@H]2CNC[C@H]2CC1 | 1.4 |